**Conformers (calculated, gas phase, atoms numbered as in the SMILES, hydrogens last, machine-learned potential, ±0.4 kJ/mol)**

CO[C@@H]1NCO[C@@H](C)[C@@H]1CO

conformer: shape | ΔE (kJ/mol)
1: C1-O2-C3-N4 -62°; C7-C9-C10-O11 -164°; C9-C10-O11-H26 73°; O2 on C3 axial; C8 on C7 equatorial; C10 on C9 equatorial | 0.0
2: C1-O2-C3-N4 -68°; C7-C9-C10-O11 78°; C9-C10-O11-H26 62°; O2 on C3 axial; C8 on C7 equatorial; C10 on C9 equatorial | 6.4
3: C1-O2-C3-N4 -68°; C7-C9-C10-O11 164°; C9-C10-O11-H26 56°; hydrogen bond O11-H···O2 1.99 Å | 6.6
4: C1-O2-C3-N4 -67°; C7-C9-C10-O11 -59°; C9-C10-O11-H26 -161°; hydrogen bond N4-H···O11 2.24 Å | 12.1
5: C1-O2-C3-N4 -163°; C7-C9-C10-O11 170°; C9-C10-O11-H26 63°; O2 on C3 equatorial; C8 on C7 axial; C10 on C9 axial; hydrogen bond O11-H···O2 2.07 Å | 18.9

CO[C@@H]1NCO[C@@H](C)[C@H]1CO

1: C1-O2-C3-N4 -68°; C7-C9-C10-O11 -161°; C9-C10-O11-H26 -46°; O2 on C3 equatorial; C8 on C7 axial; C10 on C9 equatorial; hydrogen bond O11-H···O2 2.01 Å | 0.0
2: C1-O2-C3-N4 -68°; C7-C9-C10-O11 -52°; C9-C10-O11-H26 -171°; O2 on C3 equatorial; C8 on C7 axial; C10 on C9 equatorial | 7.6
3: C1-O2-C3-N4 -160°; C7-C9-C10-O11 58°; C9-C10-O11-H26 31°; O2 on C3 axial; C8 on C7 equatorial; C10 on C9 axial; hydrogen bond O11-H···N4 2.10 Å | 7.8
4: C1-O2-C3-N4 -66°; C7-C9-C10-O11 83°; C9-C10-O11-H26 76°; O2 on C3 equatorial; C8 on C7 axial; C10 on C9 equatorial | 8.3

CO[C@@H]1NCO[C@H](C)[C@@H]1CO

1: C1-O2-C3-N4 -67°; C7-C9-C10-O11 -57°; C9-C10-O11-H26 43°; O2 on C3 equatorial; C8 on C7 equatorial; C10 on C9 axial; hydrogen bond N4-H···O11 2.29 Å; hydrogen bond O11-H···O6 2.05 Å | 0.0
2: C1-O2-C3-N4 -69°; C7-C9-C10-O11 85°; C9-C10-O11-H26 175°; O2 on C3 equatorial; C8 on C7 equatorial; C10 on C9 axial | 12.2
3: C1-O2-C3-N4 -66°; C7-C9-C10-O11 -66°; C9-C10-O11-H26 -43°; O2 on C3 axial; C8 on C7 axial; C10 on C9 equatorial; hydrogen bond O11-H···O2 1.94 Å | 12.6
4: C1-O2-C3-N4 -168°; C7-C9-C10-O11 -57°; C9-C10-O11-H26 41°; O2 on C3 equatorial; C8 on C7 equatorial; C10 on C9 axial; hydrogen bond O11-H···O6 2.02 Å | 12.6
5: C1-O2-C3-N4 -66°; C7-C9-C10-O11 -63°; C9-C10-O11-H26 -173°; O2 on C3 equatorial; C8 on C7 equatorial; C10 on C9 axial; hydrogen bond N4-H···O11 2.20 Å | 13.4

N[C@@H](CC(=O)O)C(=O)NCC(F)F

1: H14-N1-C2-C3 56°; N1-C2-C3-C4 -66°; C2-C3-C4-O5 5°; C3-C4-O6-H19 -179°; N1-C2-C7-O8 164°; hydrogen bond N1-H···O5 2.25 Å | 0.0
2: H14-N1-C2-C3 -46°; N1-C2-C3-C4 -165°; C2-C3-C4-O5 37°; C3-C4-O6-H19 -179°; N1-C2-C7-O8 -150° | 2.0
3: H14-N1-C2-C3 -47°; N1-C2-C3-C4 -65°; C2-C3-C4-O5 -5°; C3-C4-O6-H19 179°; N1-C2-C7-O8 -162° | 2.5
4: H14-N1-C2-C3 -83°; N1-C2-C3-C4 -164°; C2-C3-C4-O5 8°; C3-C4-O6-H19 -179°; N1-C2-C7-O8 -30°; hydrogen bond N9-H···O5 2.09 Å | 4.1
5: H14-N1-C2-C3 165°; N1-C2-C3-C4 -161°; C2-C3-C4-O5 7°; C3-C4-O6-H19 -178°; N1-C2-C7-O8 -26°; hydrogen bond N9-H···O5 2.14 Å | 4.9

CN(c1ncncn1)[C@@H]1CO[C@@H]2CCCC[C@@H]12

1: C1-N2-C3-N4 -3°; C1-N2-C9-C10 54°; O11 on C12 equatorial; C9 on C17 equatorial | 0.0
2: C1-N2-C3-N4 169°; C1-N2-C9-C10 134°; O11 on C12 equatorial; C9 on C17 equatorial | 9.2
3: C1-N2-C3-N4 3°; C1-N2-C9-C10 -128°; O11 on C12 equatorial; C9 on C17 equatorial | 12.2
4: C1-N2-C3-N4 0°; C1-N2-C9-C10 -120°; O11 on C12 equatorial; C9 on C17 equatorial | 12.7

CN(c1ncncn1)[C@@H]1CO[C@H]2CCCC[C@@H]21

1: C1-N2-C3-N4 -2°; C1-N2-C9-C10 28°; O11 on C12 equatorial; C9 on C17 equatorial | 0.0
2: C1-N2-C3-N4 -3°; C1-N2-C9-C10 32° | 21.7